## Enthalpies of isomers, calculated (isolated molecules, 298.15 K)

### C10H20N2S (±0.2 kcal/mol)

isomer: relative enthalpy (kcal/mol)
- CN(C)[C@]12CCCN[C@H]1SCCC2: 0.0
- CN(C)[C@]12CCCN[C@@H]1SCCC2: 1.1

### C11H23NO2 (±0.6 kcal/mol)

- CC[C@H]1C[C@@](O)(N(C)C)CC[C@H]1OC: 0.0
- C[C@H]1CC[C@H](N)CC[C@H](OCCO)C1: 2.5
- CC[C@H]1CC[C@H](OC)[C@@H](CN)[C@@H]1OC: 6.4

### C8H12O2S (±0.2 kcal/mol)

- C=CC[C@H](C=O)/C=C/[S@@](C)=O: 0.0
- C=CC[C@H](C=O)/C=C/[S@](C)=O: 0.1
- C=CC[C@H](C=O)/C=C\[S@](C)=O: 0.7
- C=CC[C@H](C=O)/C=C\[S@@](C)=O: 1.0

### C17H21N3O3S (±0.3 kcal/mol)

- Cc1cccc(C(=O)C[C@]2(C#N)NC[C@H]3[C@H](C[C@H]3S(C)(=O)=O)N2)c1: 0.0
- Cc1cccc(C(=O)C[C@]2(C#N)NC[C@H]3[C@@H](S(C)(=O)=O)C[C@@H]3N2)c1: 8.2
- Cc1cccc(C(=O)C[C@]2(C#N)NC[C@H]3[C@@H](C[C@@H]3S(C)(=O)=O)N2)c1: 9.5
- Cc1cccc(C(=O)C[C@]2(C#N)NC[C@H]3[C@@H](C[C@H]3S(C)(=O)=O)N2)c1: 10.4